Vibrations (calculated, isolated molecules, harmonic)

CN(C)c1ccccc1/C=N/O, C9H12N2O

Vibrational wavenumbers, cm⁻¹: 68, 101, 107, 138, 171, 209, 255, 298, 308, 343, 360, 366, 409, 425, 508, 534, 555, 571, 646, 754, 770, 778, 879, 888, 965, 972, 983, 988, 999, 1067, 1079, 1116, 1124, 1176, 1181, 1189, 1220, 1236, 1279, 1319, 1325, 1356, 1436, 1447, 1471, 1490, 1493, 1504, 1510, 1528, 1534, 1619, 1646, 1677, 2963, 2971, 3083, 3085, 3134, 3138, 3144, 3184, 3198, 3209, 3214, 3844
Zero-point energy: 125.1 kcal/mol
Entropy at 298.15 K (vibrations below 60 cm^-1 counted as 60): 439.1 J/(mol K)
Rotational constants (GHz): 1.164, 0.789, 0.499

CN(C)c1ccccc1/C=N\O, C9H12N2O

Vibrational wavenumbers, cm⁻¹: 50, 99, 110, 153, 192, 208, 243, 297, 315, 334, 378, 405, 446, 470, 508, 554, 566, 605, 700, 752, 777, 788, 861, 883, 924, 940, 972, 975, 998, 1070, 1080, 1114, 1124, 1177, 1183, 1190, 1217, 1233, 1314, 1324, 1339, 1359, 1386, 1447, 1472, 1490, 1493, 1505, 1508, 1524, 1532, 1620, 1647, 1694, 2965, 2974, 3084, 3088, 3136, 3150, 3175, 3185, 3203, 3215, 3234, 3844
Zero-point energy: 125.5 kcal/mol
Entropy at 298.15 K (vibrations below 60 cm^-1 counted as 60): 435.4 J/(mol K)
Rotational constants (GHz): 1.201, 0.863, 0.540

CCC1=CCC[C@H]1[Si](C)(C)C, C10H20Si

Vibrational wavenumbers, cm⁻¹: 38, 58, 112, 130, 145, 158, 173, 192, 199, 209, 218, 223, 232, 265, 283, 302, 408, 503, 600, 613, 659, 678, 682, 697, 707, 757, 769, 787, 827, 854, 859, 862, 874, 916, 927, 971, 996, 1036, 1052, 1088, 1102, 1140, 1149, 1224, 1238, 1261, 1284, 1286, 1290, 1293, 1299, 1331, 1342, 1399, 1418, 1458, 1460, 1462, 1469, 1471, 1478, 1488, 1496, 1505, 1511, 1515, 1687, 3003, 3017, 3024, 3025, 3025, 3025, 3040, 3042, 3065, 3072, 3088, 3104, 3106, 3107, 3110, 3112, 3114, 3116, 3119, 3199
Zero-point energy: 172.5 kcal/mol
Entropy at 298.15 K (vibrations below 60 cm^-1 counted as 60): 496.1 J/(mol K)
Rotational constants (GHz): 1.238, 0.727, 0.568

CC(=O)OCOC(=O)/C=C/c1ccco1, C10H10O5

Vibrational wavenumbers, cm⁻¹: 26, 34, 45, 61, 76, 88, 101, 129, 183, 202, 263, 292, 340, 360, 440, 499, 556, 604, 615, 651, 664, 712, 751, 760, 776, 829, 853, 882, 889, 899, 948, 950, 1005, 1008, 1034, 1055, 1074, 1089, 1107, 1176, 1190, 1192, 1229, 1265, 1300, 1315, 1334, 1351, 1409, 1430, 1458, 1480, 1487, 1493, 1525, 1604, 1694, 1788, 1821, 3068, 3127, 3143, 3184, 3187, 3202, 3221, 3260, 3272, 3293
Zero-point energy: 119.2 kcal/mol
Entropy at 298.15 K (vibrations below 60 cm^-1 counted as 60): 515.3 J/(mol K)
Rotational constants (GHz): 1.563, 0.204, 0.196

CC(=O)OCOC(=O)/C=C\c1ccco1, C10H10O5

Vibrational wavenumbers, cm⁻¹: 18, 38, 47, 57, 80, 84, 117, 141, 204, 216, 256, 287, 359, 413, 448, 526, 599, 607, 627, 630, 645, 694, 750, 768, 774, 834, 852, 858, 901, 911, 919, 972, 1008, 1009, 1042, 1054, 1074, 1086, 1119, 1170, 1185, 1190, 1214, 1235, 1269, 1295, 1350, 1409, 1413, 1452, 1469, 1480, 1487, 1494, 1520, 1608, 1671, 1782, 1821, 3068, 3127, 3143, 3168, 3185, 3201, 3213, 3263, 3288, 3310
Zero-point energy: 119.4 kcal/mol
Entropy at 298.15 K (vibrations below 60 cm^-1 counted as 60): 509.8 J/(mol K)
Rotational constants (GHz): 1.598, 0.229, 0.221